**Effects of one substituent, calculated (gas phase, 298.15 K, from a machine-learned potential, ±2 kJ/mol)**

Bond dissociation enthalpy

substituent    molecule       product                 bond dissociation enthalpy (kJ/mol)
acetyl         CC(=O)CCCCF    CC(=O)CC[CH]CF + [H]    416
dimethylamino  CN(C)CCCCF     CN(C)CC[CH]CF + [H]     418
phenyl         FCCCCc1ccccc1  FC[CH]CCc1ccccc1 + [H]  418
mercapto       FCCCCS         FC[CH]CCS + [H]         419
chloro         FCCCCCl        FC[CH]CCCl + [H]        421

Proton affinity

substituent      molecule                       product                            proton affinity (kJ/mol)
nitro            CN(C)c1cccc(OC[N+](=O)[O-])c1  CN(C)c1cccc([OH+]C[N+](=O)[O-])c1  774
ethynyl          C#CCOc1cccc(N(C)C)c1           C#CC[OH+]c1cccc(N(C)C)c1           816
carboxy          CN(C)c1cccc(OCC(=O)O)c1        CN(C)c1cccc([OH+]CC(=O)O)c1        833
phenyl           CN(C)c1cccc(OCc2ccccc2)c1      CN(C)c1cccc([OH+]Cc2ccccc2)c1      845
methoxycarbonyl  COC(=O)COc1cccc(N(C)C)c1       COC(=O)C[OH+]c1cccc(N(C)C)c1       849